Calculated electron affinities of radicals (isolated molecules, 298.15 K, from a machine-learned potential, ±0.02 eV)

{"radical": "CN(C)[CH]C(=O)N(C)CCO", "anion": "CN(C)[CH-]C(=O)N(C)CCO", "electron_affinity_ev": 1.408}
{"radical": "CC(C)c1ccnc(C[O])n1", "anion": "CC(C)c1ccnc(C[O-])n1", "electron_affinity_ev": 2.040}
{"radical": "CN(C)CC(=O)N(C)CC[O]", "anion": "CN(C)CC(=O)N(C)CC[O-]", "electron_affinity_ev": 2.271}